## Isomers of C7H9ClN2, computed (isolated molecules, 298.15 K, ±1.9 kJ/mol)

isomer: ΔH relative to the lowest isomer listed (kJ/mol)
- CC(C)c1cnc(Cl)cn1: 7
- CN(C)c1cc(Cl)ccn1: 21
- CC(C)c1cnc(Cl)nc1: 0
- CN(C)c1ncccc1Cl: 41
- CN(C)c1ccnc(Cl)c1: 30
- CN(C)c1ccc(Cl)nc1: 48
- CN(C)c1cccc(Cl)n1: 14
- CN(C)c1ccc(Cl)cn1: 28